Calculated positions (Å), relaxed positions (Å), forces (eV/Å, ±0.009) and work on the way back, half of force times distance (eV), distorted molecules. Atoms in the order of the SMILES, hydrogens last

O=C=C(Cl)CC1CCC1

18
positions, relaxed positions, forces, work
O 2.601 2.664 1.534 2.623 2.684 1.538 2.818 1.475 0.054 0.046
C 1.555 2.228 1.520 1.562 2.206 1.528 -4.096 -2.660 -0.086 0.015
C 0.356 1.597 1.519 0.372 1.643 1.528 2.531 3.275 0.283 0.097
Cl -0.965 2.691 1.644 -0.992 2.703 1.688 -0.588 0.145 0.048 0.010
C 0.176 0.188 1.353 0.148 0.172 1.348 -0.879 -1.686 -0.793 0.028
C -0.537 -0.129 0.043 -0.554 -0.156 0.046 -0.349 -0.995 0.334 0.017
C -0.698 -1.631 -0.384 -0.701 -1.640 -0.356 -0.192 -0.859 2.604 0.041
C -0.448 -1.208 -1.777 -0.435 -1.218 -1.818 0.607 -1.533 -3.046 0.074
C 0.203 0.040 -1.280 0.203 0.082 -1.278 0.976 2.939 -0.192 0.062
H 1.132 -0.328 1.354 1.121 -0.327 1.370 0.163 -0.035 0.133 0.000
H -0.427 -0.179 2.179 -0.427 -0.207 2.198 -0.039 -0.321 0.227 0.007
H -1.518 0.343 0.006 -1.526 0.339 0.013 0.017 0.170 0.038 0.000
H -1.643 -2.146 -0.111 -1.637 -2.143 -0.125 0.603 0.267 -0.244 0.004
H 0.165 -2.208 0.041 0.128 -2.229 0.040 -0.712 0.336 -0.386 0.010
H -1.365 -1.055 -2.362 -1.366 -1.012 -2.342 0.180 0.286 0.351 0.010
H 0.183 -1.883 -2.420 0.182 -1.870 -2.430 -0.524 0.546 0.636 0.001
H 0.018 1.017 -1.814 0.019 1.010 -1.815 0.196 -1.033 0.348 0.004
H 1.303 -0.010 -1.100 1.278 -0.038 -1.132 -0.715 -0.318 -0.311 0.018

Sum of the work: 0.440 eV. Energy above the relaxed shape: 0.430 eV

NC[C@H](Cc1ccc(Cl)cc1)[C@H]1CO1

28
positions, relaxed positions, forces, work
N 0.058 -2.759 -2.198 0.127 -2.759 -2.275 -7.188 14.099 2.750 -0.354
C 0.784 -1.420 -2.246 0.863 -1.495 -2.328 2.060 -2.879 -4.018 0.354
C 0.700 -0.688 -1.041 0.650 -0.702 -1.044 -3.413 0.540 4.418 0.075
C -0.759 -0.288 -0.847 -0.809 -0.253 -0.900 -2.961 3.760 0.062 0.138
C -1.176 0.411 0.637 -1.099 0.347 0.447 3.369 -7.161 -9.491 1.261
C -1.229 -0.459 1.655 -1.243 -0.472 1.568 -0.448 2.721 -4.417 0.178
C -1.552 0.208 2.672 -1.456 0.064 2.832 0.238 -9.852 11.034 1.603
C -1.441 1.412 3.021 -1.527 1.444 2.976 -0.549 6.827 -4.207 0.227
Cl -1.853 1.941 4.466 -1.791 2.123 4.548 -0.707 1.732 4.154 0.306
C -1.382 2.250 1.884 -1.398 2.283 1.880 0.304 3.076 0.532 0.047
C -1.160 1.677 0.579 -1.183 1.727 0.624 -0.693 10.337 2.160 0.315
C 1.592 0.434 -0.960 1.582 0.475 -1.008 0.436 2.700 -3.494 0.137
C 2.209 1.014 0.197 2.187 0.945 0.234 -5.185 -13.004 3.335 0.567
O 2.951 0.178 -0.611 2.952 0.189 -0.713 1.038 -0.650 -1.454 0.071
H 0.465 -3.287 -1.679 0.592 -3.400 -1.646 6.028 -7.336 8.906 0.944
H 0.207 -3.134 -2.939 0.122 -3.202 -3.183 1.469 -5.206 -11.984 1.577
H 1.954 -1.701 -2.319 1.937 -1.623 -2.486 -2.281 0.986 -0.811 0.126
H 0.328 -0.741 -3.170 0.476 -0.915 -3.169 1.498 -1.935 2.197 0.280
H 0.780 -1.267 -0.103 0.906 -1.346 -0.195 0.866 -0.538 -0.513 0.099
H -1.154 0.671 -1.722 -1.034 0.476 -1.683 1.177 -3.197 2.278 0.427
H -1.399 -1.190 -0.891 -1.442 -1.122 -1.077 0.327 0.613 -0.653 0.075
H -1.033 -1.408 1.592 -1.189 -1.548 1.452 0.630 -5.013 -0.389 0.329
H -1.439 -0.633 3.689 -1.568 -0.573 3.696 -1.002 2.475 -2.192 0.131
H -1.517 3.396 2.081 -1.464 3.354 2.011 0.495 -2.170 -0.642 0.081
H -0.996 2.606 -0.238 -1.080 2.380 -0.233 -0.508 -3.556 1.608 0.427
H 1.421 1.080 -1.944 1.455 1.197 -1.812 0.784 -0.857 2.075 0.100
H 1.908 0.367 1.250 1.955 0.423 1.155 0.687 2.317 -2.594 0.204
H 2.500 1.849 0.313 2.480 1.981 0.334 3.532 11.173 1.351 0.716

Sum of the work: 10.443 eV. Energy above the relaxed shape: 10.542 eV